**Conformers (computed, isolated molecules, atoms numbered as in the SMILES, hydrogens last, from a machine-learned potential, ±0.1 kcal/mol)**

C(=N\c1ncccn1)/c1nccs1:

{"conformer": "1", "shape": "C1-N2-C3-N4 34°; N2-C1-C9-N10 -178°", "delta_e_kcal_per_mol": 0.00}
{"conformer": "2", "shape": "C1-N2-C3-N4 36°; N2-C1-C9-N10 1°", "delta_e_kcal_per_mol": 5.07}

C(=N/c1nccnn1)/c1cccc2ccccc12:

{"conformer": "1", "shape": "C1-N2-C3-N4 -74°; N2-C1-C9-C10 -50°", "delta_e_kcal_per_mol": 0.00}
{"conformer": "2", "shape": "C1-N2-C3-N4 119°; N2-C1-C9-C10 -50°", "delta_e_kcal_per_mol": 0.06}

C(=N\c1nccnn1)/c1cccc2ccccc12:

{"conformer": "1", "shape": "C1-N2-C3-N4 145°; N2-C1-C9-C10 -177°", "delta_e_kcal_per_mol": 0.00}
{"conformer": "2", "shape": "C1-N2-C3-N4 -145°; N2-C1-C9-C10 -11°", "delta_e_kcal_per_mol": 0.57}
{"conformer": "3", "shape": "C1-N2-C3-N4 -32°; N2-C1-C9-C10 5°", "delta_e_kcal_per_mol": 1.27}

C(=N/c1nccs1)/N1CC[C@@H]2CCCN[C@@H]2C1:

{"conformer": "1", "shape": "C1-N2-C3-N4 42°; N2-C1-N8-C9 11°; C10 on C11 axial; C17 on C16 equatorial", "delta_e_kcal_per_mol": 0.00}
{"conformer": "2", "shape": "C1-N2-C3-N4 42°; N2-C1-N8-C9 11°; C10 on C11 axial; C17 on C16 equatorial", "delta_e_kcal_per_mol": 0.02}
{"conformer": "3", "shape": "C1-N2-C3-N4 63°; N2-C1-N8-C9 -168°", "delta_e_kcal_per_mol": 0.26}
{"conformer": "4", "shape": "C1-N2-C3-N4 -52°; N2-C1-N8-C9 -178°; C10 on C11 equatorial; C17 on C16 axial", "delta_e_kcal_per_mol": 0.35}
{"conformer": "5", "shape": "C1-N2-C3-N4 -48°; N2-C1-N8-C9 178°; C10 on C11 equatorial; C17 on C16 axial", "delta_e_kcal_per_mol": 0.39}

C(=N/c1ncncn1)/[C@@H]1CCC[C@@H]2CSCS[C@H]21:

{"conformer": "1", "shape": "C1-N2-C3-N4 -105°; N2-C1-C9-C10 -102°; C1 on C9 equatorial; C14 on C13 equatorial; S17 on C18 equatorial; C12 on C13 equatorial; C9 on C18 equatorial", "delta_e_kcal_per_mol": 0.00}
{"conformer": "2", "shape": "C1-N2-C3-N4 -111°; N2-C1-C9-C10 41°; C1 on C9 equatorial; C14 on C13 equatorial; S17 on C18 equatorial; C12 on C13 equatorial; C9 on C18 equatorial", "delta_e_kcal_per_mol": 2.35}
{"conformer": "3", "shape": "C1-N2-C3-N4 110°; N2-C1-C9-C10 87°; C1 on C9 equatorial; C14 on C13 equatorial; S17 on C18 equatorial; C12 on C13 equatorial; C9 on C18 equatorial", "delta_e_kcal_per_mol": 2.51}
{"conformer": "4", "shape": "C1-N2-C3-N4 80°; N2-C1-C9-C10 -100°", "delta_e_kcal_per_mol": 4.21}

C(=N/c1ncncn1)/[C@@H]1CCC[C@H]2CSCS[C@@H]21:

{"conformer": "1", "shape": "C1-N2-C3-N4 -88°; N2-C1-C9-C10 -83°; C1 on C9 axial; C14 on C13 equatorial; S17 on C18 equatorial; C12 on C13 equatorial; C9 on C18 equatorial", "delta_e_kcal_per_mol": 0.00}
{"conformer": "2", "shape": "C1-N2-C3-N4 -99°; N2-C1-C9-C10 -90°; C1 on C9 axial; C14 on C13 equatorial; S17 on C18 equatorial; C12 on C13 equatorial; C9 on C18 equatorial", "delta_e_kcal_per_mol": 0.01}
{"conformer": "3", "shape": "C1-N2-C3-N4 69°; N2-C1-C9-C10 -119°", "delta_e_kcal_per_mol": 4.44}
{"conformer": "4", "shape": "C1-N2-C3-N4 80°; N2-C1-C9-C10 -98°", "delta_e_kcal_per_mol": 4.66}